Computed positions (Å), relaxed molecules. Atoms in no particular order

atom x y z
O1 1.81 -0.42 0.76
H2 -0.73 1.02 -0.40
F3 -1.74 -2.37 -2.19
H4 0.75 -2.16 0.36
C5 -0.43 0.13 0.16
H6 0.17 2.07 1.94
O7 -0.14 -2.27 0.01
C8 0.91 0.39 0.81
C9 -1.75 -1.31 -1.39
C10 1.10 1.72 1.49
S11 1.53 2.96 0.24
H12 -1.17 0.00 0.96
H13 0.32 -0.97 -1.53
C14 -0.40 -1.10 -0.72
H15 1.87 1.64 2.25
F16 -2.05 -0.24 -2.15
H17 2.68 2.39 -0.12
F18 -2.73 -1.46 -0.51

SMILES: O=C(CS)C[C@@H](O)C(F)(F)F


atom x y z
C1 2.13 0.60 -1.00
H2 -2.26 0.78 3.02
O3 -1.39 0.67 3.44
C4 0.18 0.94 -2.39
H5 3.17 0.81 -0.79
C6 0.07 -0.54 -0.47
Cl7 2.41 2.26 -3.11
O8 0.42 -0.52 2.91
H9 -1.48 -2.00 -0.16
H10 -1.58 -0.12 -1.79
C11 1.51 1.19 -2.10
C12 -0.54 0.08 -1.57
H13 1.87 -0.71 0.67
H14 -0.29 1.41 -3.24
C15 -0.74 -1.45 0.42
O16 -2.63 -0.24 1.30
H17 -0.09 -2.14 0.95
C18 -1.48 -0.61 1.42
C19 -0.70 -0.15 2.67
C20 1.40 -0.26 -0.19

SMILES: O=C(O)C(=O)Cc1ccc(Cl)cc1


atom x y z
N1 -0.03 -1.48 0.61
C2 0.08 -1.53 -0.75
H3 -2.05 -1.69 0.53
O4 -1.58 -0.30 1.99
B5 1.19 1.74 -0.48
H6 -0.80 2.68 -0.85
H7 2.79 1.93 -1.55
H8 0.82 -1.46 1.15
H9 1.56 -0.92 -2.14
H10 -2.39 0.51 0.28
H11 2.23 -1.34 -0.55
H12 1.24 1.39 1.38
C13 -1.91 0.82 1.21
H14 -0.79 0.93 -1.05
H15 1.67 -2.61 -1.65
H16 -2.58 1.41 1.82
O17 -0.78 1.61 0.93
C18 1.48 -1.59 -1.29
C19 -0.39 1.75 -0.44
C20 -1.29 -1.49 1.29
O21 -0.90 -1.52 -1.48
O22 1.84 1.95 -1.66
H23 -1.30 -2.26 2.05
O24 1.88 1.48 0.66

SMILES: CC(=O)NCOCOCB(O)O


atom x y z
O1 1.73 -1.69 1.97
O2 0.84 -4.11 2.50
H3 1.46 -4.41 0.56
H4 2.48 -0.20 0.21
N5 1.32 -1.82 -0.26
H6 0.88 -2.35 -0.99
C7 0.62 0.53 -0.56
C8 0.20 1.11 -1.75
C9 1.76 -0.46 -0.56
H10 2.26 -0.47 -1.52
H11 0.31 0.41 1.56
C12 -1.49 2.34 -0.57
C13 -1.07 1.76 0.63
C14 -2.61 3.34 -0.54
C15 1.33 -2.32 0.99
C16 -0.02 0.86 0.63
H17 -0.19 -3.81 0.75
F18 -3.07 3.62 -1.76
H19 -1.57 2.02 1.55
F20 -3.65 2.89 0.18
H21 1.23 -3.35 2.96
F22 -2.22 4.49 0.01
H23 0.69 0.86 -2.68
H24 -1.18 2.47 -2.69
C25 0.82 -3.74 1.15
C26 -0.86 2.02 -1.76

SMILES: O=C(CO)NCc1ccc(C(F)(F)F)cc1


atom x y z
H1 -2.12 1.20 0.00
N2 -1.16 -0.61 0.29
H3 0.70 1.42 -0.11
H4 -0.83 0.15 -1.61
H5 1.51 -0.08 0.33
H6 -0.19 -2.39 0.76
H7 0.02 -1.34 -1.24
H8 -1.18 1.13 1.51
C9 1.88 0.59 -1.67
C10 2.15 1.75 -2.27
C11 -1.82 0.56 0.83
C12 -0.27 -0.37 -0.83
C13 -1.00 -1.57 2.51
H14 -1.53 -0.79 3.04
Cl15 -0.52 -2.90 3.50
H16 2.31 -0.33 -2.07
H17 2.79 1.80 -3.13
C18 -0.74 -1.57 1.19
C19 0.98 0.44 -0.48
H20 -2.71 0.25 1.37
H21 1.74 2.68 -1.89

SMILES: C=CCCN(C)/C=C/Cl


atom x y z
H1 -0.38 -3.01 1.60
C2 1.21 0.58 -2.12
H3 -2.46 -1.73 1.19
C4 0.03 0.17 -1.51
H5 0.60 -1.65 1.01
C6 -0.29 0.56 -0.21
Br7 -3.13 0.56 -0.53
H8 -1.52 -1.94 -0.29
H9 -1.64 0.57 1.43
Cl10 -0.31 -1.23 3.12
H11 2.48 2.46 0.41
C12 1.78 1.82 -0.12
C13 0.60 1.39 0.47
F14 3.20 1.82 -1.99
H15 0.36 1.70 1.48
C16 2.06 1.41 -1.40
C17 -1.52 0.07 0.48
H18 1.46 0.29 -3.13
H19 -0.66 -0.46 -2.07
C20 -0.34 -1.93 1.48
C21 -1.54 -1.44 0.69

SMILES: Fc1ccc([C@@H](Br)CCCl)cc1


atom x y z
C1 0.98 2.44 -0.37
H2 2.39 0.63 -2.74
C3 -2.33 -1.03 -0.08
C4 1.32 1.47 -1.20
C5 1.00 -0.89 -1.91
C6 0.39 -1.07 0.52
N7 -3.65 -1.21 3.16
C8 1.62 2.62 0.90
C9 -0.54 -1.12 1.55
H10 -0.22 -1.17 2.58
H11 0.19 3.12 -0.63
H12 1.79 -1.62 -1.76
C13 2.13 2.79 1.97
C14 -1.90 -1.10 1.25
H15 1.45 -1.07 0.75
C16 -2.87 -1.16 2.31
C17 -0.02 -1.00 -0.81
C18 1.63 0.48 -1.99
H19 2.59 2.94 2.92
H20 -1.72 -0.92 -2.13
H21 0.54 -1.12 -2.87
H22 -3.38 -1.02 -0.30
C23 -1.39 -0.98 -1.10

SMILES: C#CC=C=CCc1ccc(C#N)cc1


atom x y z
S1 -1.93 -1.71 0.31
H2 0.38 3.42 -2.59
H3 2.15 0.97 1.32
C4 0.55 1.37 -0.05
H5 -0.95 1.55 -3.56
C6 -0.73 0.33 -1.80
H7 0.47 -3.48 2.30
H8 1.53 -1.36 1.19
N9 0.74 2.47 -0.80
C10 0.50 -1.65 1.07
H11 -1.29 -0.51 -2.19
C12 1.16 1.43 1.32
C13 -0.17 0.26 -0.52
H14 -2.07 -3.73 1.66
C15 -1.39 -2.96 1.34
C16 -0.54 1.47 -2.57
H17 1.27 2.47 1.61
H18 0.56 0.90 2.05
C19 0.21 2.51 -2.02
C20 -0.07 -2.80 1.67
C21 -0.38 -0.95 0.29

SMILES: Cc1ncccc1-c1cccs1